# Tautomers, calculated (isolated molecules, 298.15 K, ±0.6 kcal/mol)

| tautomer A | tautomer B | ΔH (A to B) (kcal/mol) | ΔG (A to B) (kcal/mol) | B at equilibrium (%) |
| --- | --- | --- | --- | --- |
| CC(C)C1=CC2=CC=CC(C=O)C2=N1 | CC(C)c1cc2cccc(C=O)c2[nH]1 | -42.2 | -41.2 | >99 |
| CC(C)C1=Cc2cccc(=CO)c2=N1 | CC(C)c1cc2cccc(C=O)c2[nH]1 | -21.9 | -22.4 | >99 |